A distorted molecule, calculated positions (Å) and forces (eV/Å, ±0.009). Atoms in the order of the SMILES, hydrogens last

N#C/C(Cc1ccccc1)=N\O:

Energy above the relaxed shape: 10.902 eV

20
positions, forces
N -2.310 0.690 2.317 1.571 0.117 -7.350
C -2.062 0.769 1.090 -2.490 1.176 10.036
C -1.858 0.967 -0.236 1.385 -1.340 -6.434
C -1.240 -0.352 -0.807 12.894 19.055 -5.508
C 0.116 -0.521 -0.305 3.540 -1.251 -0.782
C 0.222 -1.610 0.693 5.837 4.624 -4.515
C 1.558 -1.904 0.990 0.549 1.257 4.753
C 2.790 -0.963 0.810 -11.524 -1.138 -6.117
C 2.670 -0.184 -0.320 -3.316 1.309 -1.642
C 1.365 0.157 -1.117 4.134 -20.275 17.009
N -1.992 1.963 -1.148 -0.277 -0.484 5.786
O -2.301 3.041 -0.133 -1.440 4.157 -4.369
H -0.937 -0.087 -1.981 -1.754 -0.706 2.596
H -1.759 -0.987 -0.775 -12.838 -16.178 1.103
H -0.618 -2.051 1.013 -2.629 -1.827 1.311
H 1.548 -2.538 1.967 0.876 0.477 -1.927
H 3.516 -1.253 1.307 7.181 -1.981 4.153
H 3.507 0.277 -0.712 1.761 1.134 -0.550
H 1.112 0.841 -1.510 -4.899 16.146 -10.109
H -2.617 3.970 -0.755 1.436 -4.273 2.559